Computed weakest bonds of unstable molecules (gas phase, 298.15 K, machine-learned potential, ±0.02 eV):

molecule: weakest bond, bond dissociation enthalpy (eV)
- OOc1ccc(F)cc1: O-O, 0.920
- NC(=O)c1ccc(N[N+](=O)[O-])o1: N-N, 0.929
- O=C(Cc1ccccc1)OO[N+](=O)[O-]: N-O, 1.253
- COOCC(C)C: O-O, 1.650